## Geometry (computed, isolated molecules, Å, at the energy minimum)

42
C15H18BrF3N3OP
H 1.7247 -0.0268 3.8984
N -3.0547 2.4089 1.3443
C -1.4531 -0.7941 1.0362
F 3.0757 0.6465 -1.1001
N -1.8515 2.7989 1.0805
Br 2.5748 -3.5763 0.6646
F 2.7635 2.3797 -2.3288
C -4.1148 0.1358 1.6052
C -3.0650 1.0316 1.3679
H -5.1116 0.4925 1.8164
N -1.0594 1.7159 0.9294
H 2.4038 -0.0373 -3.6131
C 1.3911 -0.1417 -3.2332
C 2.1518 1.5306 -1.4946
H 1.5594 0.6920 2.2827
C 1.0890 0.0375 3.0160
C 0.3802 -0.3005 -1.3406
O 0.6796 -0.2841 0.0379
H -0.8868 1.4818 -3.0704
C 1.1399 -1.2966 -2.2356
C -0.0487 -1.2630 0.7698
F 1.8036 2.2452 -0.4062
H 0.1332 0.4598 3.3249
P 0.8215 -1.6613 2.3693
H 3.2316 -2.0263 2.4848
C -3.8124 -1.2087 1.5501
C -2.5055 -1.6619 1.2652
H -0.0716 -2.2058 0.2116
H 0.5860 -2.1584 -2.5979
C -0.0373 1.9565 -2.5822
H 2.8084 -1.1254 0.9992
H -2.3180 -2.7276 1.2283
C -1.7728 0.5721 1.0978
H 2.0550 -1.6281 -1.7514
H 0.4188 2.6483 -3.2885
H -4.5884 -1.9407 1.7217
C 0.9535 0.8886 -2.1544
H -0.4104 2.5266 -1.7322
H -0.0845 1.8227 0.7041
C 2.5103 -1.9184 1.6796
H -0.7036 -0.3509 -1.4880
H 0.6949 -0.1377 -4.0685

Structure: C[P@](CBr)[C@H](O[C@@H]1CC[C@]1(C)C(F)(F)F)c1cccc2nn[nH]c12